Computed reaction energies (gas phase, 298.15 K, ±0.03 eV):

| reaction | type | reaction enthalpy (eV) | ΔG (eV) |
| --- | --- | --- | --- |
| N#CCNC(=O)C(N)S + O = NC(=O)CNC(=O)C(N)S | addition of water to the C≡N bond | -0.997 | -0.480 |
| N#CCNC(=O)C(N)[N+](=O)[O-] + O = N#CCN + NC(C(=O)O)[N+](=O)[O-] | hydrolysis of the C(=O)-N bond | 0.274 | 0.206 |
| N#CCNC(=O)C(N)c1ccccc1 + C = CC#N + CNC(=O)C(N)c1ccccc1 | exchange of groups with methane | -0.026 | -0.113 |